**Calculated heats of reaction (isolated molecules, 298.15 K, ±0.02 eV)**

reaction,type,heat of reaction (eV),ΔG (eV)
NC(=O)CPO + methane (C) -> acetamide (CC(N)=O) + CPO,exchange of groups with methane,0.284,0.112
NC(=O)CPO + chlorine (ClCl) -> NC(=O)C(Cl)PO + hydrogen chloride (Cl),chlorination of a saturated carbon,-1.182,-1.146
O=C(O)c1nnon1 -> c1nnon1 + carbon dioxide (O=C=O),loss of carbon dioxide,-0.567,-1.014
O=C(O)c1nnon1 + methanol (CO) -> COC(=O)c1nnon1 + water (O),esterification with methanol,-0.259,-0.209
CC#CN + chlorine (ClCl) -> NC#CCCl + hydrogen chloride (Cl),chlorination of a saturated carbon,-1.126,-1.095
CC#CN + methane (C) -> aminoacetylene (C#CN) + ethane (CC),exchange of groups with methane,0.240,0.264